Electron affinities of radicals (calculated, gas phase, 298.15 K, from a machine-learned potential, ±2 kJ/mol)

radical: anion | electron affinity (kJ/mol)
- C#CCCCCCC[NH]: C#CCCCCCC[NH-] | 93
- COC(=O)[C](N)CN: COC(=O)[C-](N)CN | 98
- COC(=O)C(N)C[NH]: COC(=O)C(N)C[NH-] | 127
- COC(=O)C([NH])CN: COC(=O)C([NH-])CN | 134
- N#CC[C]1NC(=O)NC1=O: N#CC[c-]1[nH]c(=O)[nH]c1=O | 214
- N#C[CH]C1NC(=O)NC1=O: N#C[CH-]C1NC(=O)NC1=O | 232
- [CH2]S(=O)(=O)CC(=O)C=[N+]=[N-]: [CH2-]S(=O)(=O)CC(=O)C=[N+]=[N-] | 258
- [C]#CCCCCCCN: [C-]#CCCCCCCN | 306
- CS(=O)(=O)[CH]C(=O)C=[N+]=[N-]: CS(=O)(=O)[CH-]C(=O)C=[N+]=[N-] | 321
- N#CCC1[N]C(=O)NC1=O: N#CCC1[N-]C(=O)NC1=O | 358
- N#CCC1NC(=O)[N]C1=O: N#CCC1NC(=O)[N-]C1=O | 433